Relaxed molecules: calculated positions (Å); atoms in the order of the SMILES, hydrogens last

COc1ccc(C(C)C)cc1

atom x y z
C1 3.999 -1.466 -0.805
O2 2.828 -1.241 -1.563
C3 1.749 -0.750 -0.892
C4 0.598 -0.547 -1.655
C5 -0.548 -0.051 -1.063
C6 -0.588 0.261 0.302
C7 -1.841 0.803 0.949
C8 -2.255 2.142 0.340
C9 -2.991 -0.200 0.871
C10 0.567 0.051 1.041
C11 1.735 -0.451 0.464
H12 4.737 -1.851 -1.500
H13 4.367 -0.540 -0.361
H14 3.824 -2.200 -0.017
H15 0.628 -0.785 -2.709
H16 -1.428 0.098 -1.676
H17 -1.609 0.969 2.005
H18 -1.448 2.869 0.407
H19 -2.512 2.021 -0.713
H20 -3.129 2.544 0.854
H21 -3.278 -0.377 -0.167
H22 -3.866 0.178 1.400
H23 -2.708 -1.156 1.308
H24 0.566 0.281 2.100
H25 2.608 -0.601 1.081

Bonds of each atom but hydrogen, with their lengths:
C1: O2 1.413, H12 1.084, H13 1.091, H14 1.091
O2: C1 1.413, C3 1.362
C3: O2 1.362, C4 1.396, C11 1.389
C4: C3 1.396, C5 1.382, H15 1.081
C5: C4 1.382, C6 1.401, H16 1.083
C6: C5 1.401, C7 1.511, C10 1.387
C7: C6 1.511, C8 1.528, C9 1.528, H17 1.094
C8: C7 1.528, H18 1.088, H19 1.091, H20 1.091
C9: C7 1.528, H21 1.091, H22 1.090, H23 1.089
C10: C6 1.387, C11 1.396, H24 1.084
C11: C3 1.389, C10 1.396, H25 1.079

C=CC/C=C/c1ccc(F)cc1

atom x y z
C1 -0.771 -0.284 4.525
C2 -1.024 0.248 3.331
C3 -0.010 0.971 2.493
C4 0.234 0.270 1.190
C5 -0.038 0.806 -0.004
C6 0.160 0.177 -1.315
C7 0.470 -1.179 -1.471
C8 0.662 -1.731 -2.728
C9 0.537 -0.915 -3.841
F10 0.719 -1.449 -5.060
C11 0.222 0.425 -3.735
C12 0.033 0.959 -2.466
H13 -1.536 -0.802 5.085
H14 0.212 -0.210 4.974
H15 -2.016 0.153 2.902
H16 -0.355 1.988 2.289
H17 0.923 1.047 3.057
H18 0.641 -0.733 1.260
H19 -0.433 1.818 -0.032
H20 0.553 -1.817 -0.603
H21 0.899 -2.777 -2.858
H22 0.128 1.028 -4.625
H23 -0.214 2.008 -2.364

Bonds of each atom but hydrogen, with their lengths:
C1: C2 1.331, H13 1.080, H14 1.083
C2: C1 1.331, C3 1.501, H15 1.085
C3: C2 1.501, C4 1.500, H16 1.093, H17 1.093
C4: C3 1.500, C5 1.337, H18 1.085
C5: C4 1.337, C6 1.468, H19 1.087
C6: C5 1.468, C7 1.400, C12 1.397
C7: C6 1.400, C8 1.386, H20 1.080
C8: C7 1.386, C9 1.386, H21 1.080
C9: C8 1.386, F10 1.343, C11 1.381
F10: C9 1.343
C11: C9 1.381, C12 1.390, H22 1.079
C12: C6 1.397, C11 1.390, H23 1.083